Computed effects of one substituent (gas phase, 298.15 K, from a machine-learned potential, ±0.02 eV)

**Bond dissociation enthalpy**

{"substituent": "dimethylamino", "molecule": "CC(=O)Nc1nc(N(C)C)c[nH]1", "product": "CC(=O)Nc1nc(N(C)C)[c][nH]1 + [H]", "bond_dissociation_enthalpy_ev": 4.707}
{"substituent": "amino", "molecule": "CC(=O)Nc1nc(N)c[nH]1", "product": "CC(=O)Nc1nc(N)[c][nH]1 + [H]", "bond_dissociation_enthalpy_ev": 4.809}
{"substituent": "hydroxy", "molecule": "CC(=O)Nc1nc(O)c[nH]1", "product": "CC(=O)Nc1nc(O)[c][nH]1 + [H]", "bond_dissociation_enthalpy_ev": 5.024}
{"substituent": "methoxy", "molecule": "COc1c[nH]c(NC(C)=O)n1", "product": "COc1[c][nH]c(NC(C)=O)n1 + [H]", "bond_dissociation_enthalpy_ev": 5.040}
{"substituent": "mercapto", "molecule": "CC(=O)Nc1nc(S)c[nH]1", "product": "CC(=O)Nc1nc(S)[c][nH]1 + [H]", "bond_dissociation_enthalpy_ev": 5.124}
{"substituent": "acetamido", "molecule": "CC(=O)Nc1c[nH]c(NC(C)=O)n1", "product": "CC(=O)Nc1[c][nH]c(NC(C)=O)n1 + [H]", "bond_dissociation_enthalpy_ev": 5.139}
{"substituent": "phenyl", "molecule": "CC(=O)Nc1nc(-c2ccccc2)c[nH]1", "product": "CC(=O)Nc1nc(-c2ccccc2)[c][nH]1 + [H]", "bond_dissociation_enthalpy_ev": 5.220}
{"substituent": "tert-butyl", "molecule": "CC(=O)Nc1nc(C(C)(C)C)c[nH]1", "product": "CC(=O)Nc1nc(C(C)(C)C)[c][nH]1 + [H]", "bond_dissociation_enthalpy_ev": 5.227}
{"substituent": "isopropyl", "molecule": "CC(=O)Nc1nc(C(C)C)c[nH]1", "product": "CC(=O)Nc1nc(C(C)C)[c][nH]1 + [H]", "bond_dissociation_enthalpy_ev": 5.229}
{"substituent": "ethyl", "molecule": "CCc1c[nH]c(NC(C)=O)n1", "product": "CCc1[c][nH]c(NC(C)=O)n1 + [H]", "bond_dissociation_enthalpy_ev": 5.234}
{"substituent": "methyl", "molecule": "CC(=O)Nc1nc(C)c[nH]1", "product": "CC(=O)Nc1nc(C)[c][nH]1 + [H]", "bond_dissociation_enthalpy_ev": 5.237}
{"substituent": "vinyl", "molecule": "C=Cc1c[nH]c(NC(C)=O)n1", "product": "C=Cc1[c][nH]c(NC(C)=O)n1 + [H]", "bond_dissociation_enthalpy_ev": 5.238}
{"substituent": "H", "molecule": "CC(=O)Nc1ncc[nH]1", "product": "CC(=O)Nc1nc[c][nH]1 + [H]", "bond_dissociation_enthalpy_ev": 5.241}
{"substituent": "aminomethyl", "molecule": "CC(=O)Nc1nc(CN)c[nH]1", "product": "CC(=O)Nc1nc(CN)[c][nH]1 + [H]", "bond_dissociation_enthalpy_ev": 5.241}
{"substituent": "cyclopropyl", "molecule": "CC(=O)Nc1nc(C2CC2)c[nH]1", "product": "CC(=O)Nc1nc(C2CC2)[c][nH]1 + [H]", "bond_dissociation_enthalpy_ev": 5.248}
{"substituent": "hydroxymethyl", "molecule": "CC(=O)Nc1nc(CO)c[nH]1", "product": "CC(=O)Nc1nc(CO)[c][nH]1 + [H]", "bond_dissociation_enthalpy_ev": 5.257}
{"substituent": "benzyl", "molecule": "CC(=O)Nc1nc(Cc2ccccc2)c[nH]1", "product": "CC(=O)Nc1nc(Cc2ccccc2)[c][nH]1 + [H]", "bond_dissociation_enthalpy_ev": 5.264}
{"substituent": "ethynyl", "molecule": "C#Cc1c[nH]c(NC(C)=O)n1", "product": "C#Cc1[c][nH]c(NC(C)=O)n1 + [H]", "bond_dissociation_enthalpy_ev": 5.272}
{"substituent": "methylthio", "molecule": "CSc1c[nH]c(NC(C)=O)n1", "product": "CSc1[c][nH]c(NC(C)=O)n1 + [H]", "bond_dissociation_enthalpy_ev": 5.278}
{"substituent": "methoxycarbonyl", "molecule": "COC(=O)c1c[nH]c(NC(C)=O)n1", "product": "COC(=O)c1[c][nH]c(NC(C)=O)n1 + [H]", "bond_dissociation_enthalpy_ev": 5.293}
{"substituent": "formyl", "molecule": "CC(=O)Nc1nc(C=O)c[nH]1", "product": "CC(=O)Nc1nc(C=O)[c][nH]1 + [H]", "bond_dissociation_enthalpy_ev": 5.294}
{"substituent": "acetyl", "molecule": "CC(=O)Nc1nc(C(C)=O)c[nH]1", "product": "CC(=O)Nc1nc(C(C)=O)[c][nH]1 + [H]", "bond_dissociation_enthalpy_ev": 5.294}
{"substituent": "acetoxy", "molecule": "CC(=O)Nc1nc(OC(C)=O)c[nH]1", "product": "CC(=O)Nc1nc(OC(C)=O)[c][nH]1 + [H]", "bond_dissociation_enthalpy_ev": 5.298}
{"substituent": "cyano", "molecule": "CC(=O)Nc1nc(C#N)c[nH]1", "product": "CC(=O)Nc1nc(C#N)[c][nH]1 + [H]", "bond_dissociation_enthalpy_ev": 5.298}
{"substituent": "trifluoromethyl", "molecule": "CC(=O)Nc1nc(C(F)(F)F)c[nH]1", "product": "CC(=O)Nc1nc(C(F)(F)F)[c][nH]1 + [H]", "bond_dissociation_enthalpy_ev": 5.302}
{"substituent": "bromo", "molecule": "CC(=O)Nc1nc(Br)c[nH]1", "product": "CC(=O)Nc1nc(Br)[c][nH]1 + [H]", "bond_dissociation_enthalpy_ev": 5.310}
{"substituent": "chloro", "molecule": "CC(=O)Nc1nc(Cl)c[nH]1", "product": "CC(=O)Nc1nc(Cl)[c][nH]1 + [H]", "bond_dissociation_enthalpy_ev": 5.312}
{"substituent": "carbamoyl", "molecule": "CC(=O)Nc1nc(C(N)=O)c[nH]1", "product": "CC(=O)Nc1nc(C(N)=O)[c][nH]1 + [H]", "bond_dissociation_enthalpy_ev": 5.314}
{"substituent": "carboxy", "molecule": "CC(=O)Nc1nc(C(=O)O)c[nH]1", "product": "CC(=O)Nc1nc(C(=O)O)[c][nH]1 + [H]", "bond_dissociation_enthalpy_ev": 5.327}
{"substituent": "fluoro", "molecule": "CC(=O)Nc1nc(F)c[nH]1", "product": "CC(=O)Nc1nc(F)[c][nH]1 + [H]", "bond_dissociation_enthalpy_ev": 5.329}
{"substituent": "methylsulfonyl", "molecule": "CC(=O)Nc1nc(S(C)(=O)=O)c[nH]1", "product": "CC(=O)Nc1nc(S(C)(=O)=O)[c][nH]1 + [H]", "bond_dissociation_enthalpy_ev": 5.343}
{"substituent": "nitro", "molecule": "CC(=O)Nc1nc([N+](=O)[O-])c[nH]1", "product": "CC(=O)Nc1nc([N+](=O)[O-])[c][nH]1 + [H]", "bond_dissociation_enthalpy_ev": 5.347}

{"substituent": "amino", "molecule": "Nc1cccc2cc(C=O)[nH]c12", "product": "Nc1cccc2c1[N]C(C=O)=C2 + [H]", "bond_dissociation_enthalpy_ev": 3.820}
{"substituent": "hydroxy", "molecule": "O=Cc1cc2cccc(O)c2[nH]1", "product": "O=CC1=Cc2cccc(O)c2[N]1 + [H]", "bond_dissociation_enthalpy_ev": 3.920}
{"substituent": "acetamido", "molecule": "CC(=O)Nc1cccc2cc(C=O)[nH]c12", "product": "CC(=O)Nc1cccc2c1[N]C(C=O)=C2 + [H]", "bond_dissociation_enthalpy_ev": 3.969}
{"substituent": "dimethylamino", "molecule": "CN(C)c1cccc2cc(C=O)[nH]c12", "product": "CN(C)c1cccc2c1[N]C(C=O)=C2 + [H]", "bond_dissociation_enthalpy_ev": 3.973}
{"substituent": "mercapto", "molecule": "O=Cc1cc2cccc(S)c2[nH]1", "product": "O=CC1=Cc2cccc(S)c2[N]1 + [H]", "bond_dissociation_enthalpy_ev": 4.026}
{"substituent": "isopropyl", "molecule": "CC(C)c1cccc2cc(C=O)[nH]c12", "product": "CC(C)c1cccc2c1[N]C(C=O)=C2 + [H]", "bond_dissociation_enthalpy_ev": 4.064}
{"substituent": "vinyl", "molecule": "C=Cc1cccc2cc(C=O)[nH]c12", "product": "C=Cc1cccc2c1[N]C(C=O)=C2 + [H]", "bond_dissociation_enthalpy_ev": 4.066}
{"substituent": "tert-butyl", "molecule": "CC(C)(C)c1cccc2cc(C=O)[nH]c12", "product": "CC(C)(C)c1cccc2c1[N]C(C=O)=C2 + [H]", "bond_dissociation_enthalpy_ev": 4.070}
{"substituent": "methylthio", "molecule": "CSc1cccc2cc(C=O)[nH]c12", "product": "CSc1cccc2c1[N]C(C=O)=C2 + [H]", "bond_dissociation_enthalpy_ev": 4.081}
{"substituent": "ethyl", "molecule": "CCc1cccc2cc(C=O)[nH]c12", "product": "CCc1cccc2c1[N]C(C=O)=C2 + [H]", "bond_dissociation_enthalpy_ev": 4.093}
{"substituent": "methyl", "molecule": "Cc1cccc2cc(C=O)[nH]c12", "product": "Cc1cccc2c1[N]C(C=O)=C2 + [H]", "bond_dissociation_enthalpy_ev": 4.107}
{"substituent": "carbamoyl", "molecule": "NC(=O)c1cccc2cc(C=O)[nH]c12", "product": "NC(=O)c1cccc2c1[N]C(C=O)=C2 + [H]", "bond_dissociation_enthalpy_ev": 4.130}
{"substituent": "H", "molecule": "O=Cc1cc2ccccc2[nH]1", "product": "O=CC1=Cc2ccccc2[N]1 + [H]", "bond_dissociation_enthalpy_ev": 4.136}
{"substituent": "benzyl", "molecule": "O=Cc1cc2cccc(Cc3ccccc3)c2[nH]1", "product": "O=CC1=Cc2cccc(Cc3ccccc3)c2[N]1 + [H]", "bond_dissociation_enthalpy_ev": 4.138}
{"substituent": "acetoxy", "molecule": "CC(=O)Oc1cccc2cc(C=O)[nH]c12", "product": "CC(=O)Oc1cccc2c1[N]C(C=O)=C2 + [H]", "bond_dissociation_enthalpy_ev": 4.145}
{"substituent": "phenyl", "molecule": "O=Cc1cc2cccc(-c3ccccc3)c2[nH]1", "product": "O=CC1=Cc2cccc(-c3ccccc3)c2[N]1 + [H]", "bond_dissociation_enthalpy_ev": 4.150}
{"substituent": "fluoro", "molecule": "O=Cc1cc2cccc(F)c2[nH]1", "product": "O=CC1=Cc2cccc(F)c2[N]1 + [H]", "bond_dissociation_enthalpy_ev": 4.166}
{"substituent": "methoxy", "molecule": "COc1cccc2cc(C=O)[nH]c12", "product": "COc1cccc2c1[N]C(C=O)=C2 + [H]", "bond_dissociation_enthalpy_ev": 4.184}
{"substituent": "cyclopropyl", "molecule": "O=Cc1cc2cccc(C3CC3)c2[nH]1", "product": "O=CC1=Cc2cccc(C3CC3)c2[N]1 + [H]", "bond_dissociation_enthalpy_ev": 4.185}
{"substituent": "hydroxymethyl", "molecule": "O=Cc1cc2cccc(CO)c2[nH]1", "product": "O=CC1=Cc2cccc(CO)c2[N]1 + [H]", "bond_dissociation_enthalpy_ev": 4.198}
{"substituent": "chloro", "molecule": "O=Cc1cc2cccc(Cl)c2[nH]1", "product": "O=CC1=Cc2cccc(Cl)c2[N]1 + [H]", "bond_dissociation_enthalpy_ev": 4.214}
{"substituent": "aminomethyl", "molecule": "NCc1cccc2cc(C=O)[nH]c12", "product": "NCc1cccc2c1[N]C(C=O)=C2 + [H]", "bond_dissociation_enthalpy_ev": 4.215}
{"substituent": "bromo", "molecule": "O=Cc1cc2cccc(Br)c2[nH]1", "product": "O=CC1=Cc2cccc(Br)c2[N]1 + [H]", "bond_dissociation_enthalpy_ev": 4.221}
{"substituent": "ethynyl", "molecule": "C#Cc1cccc2cc(C=O)[nH]c12", "product": "C#Cc1cccc2c1[N]C(C=O)=C2 + [H]", "bond_dissociation_enthalpy_ev": 4.239}
{"substituent": "cyano", "molecule": "N#Cc1cccc2cc(C=O)[nH]c12", "product": "N#Cc1cccc2c1[N]C(C=O)=C2 + [H]", "bond_dissociation_enthalpy_ev": 4.273}
{"substituent": "trifluoromethyl", "molecule": "O=Cc1cc2cccc(C(F)(F)F)c2[nH]1", "product": "O=CC1=Cc2cccc(C(F)(F)F)c2[N]1 + [H]", "bond_dissociation_enthalpy_ev": 4.306}
{"substituent": "formyl", "molecule": "O=Cc1cc2cccc(C=O)c2[nH]1", "product": "O=CC1=Cc2cccc(C=O)c2[N]1 + [H]", "bond_dissociation_enthalpy_ev": 4.349}
{"substituent": "methylsulfonyl", "molecule": "CS(=O)(=O)c1cccc2cc(C=O)[nH]c12", "product": "CS(=O)(=O)c1cccc2c1[N]C(C=O)=C2 + [H]", "bond_dissociation_enthalpy_ev": 4.352}
{"substituent": "acetyl", "molecule": "CC(=O)c1cccc2cc(C=O)[nH]c12", "product": "CC(=O)c1cccc2c1[N]C(C=O)=C2 + [H]", "bond_dissociation_enthalpy_ev": 4.353}
{"substituent": "methoxycarbonyl", "molecule": "COC(=O)c1cccc2cc(C=O)[nH]c12", "product": "COC(=O)c1cccc2c1[N]C(C=O)=C2 + [H]", "bond_dissociation_enthalpy_ev": 4.466}
{"substituent": "carboxy", "molecule": "O=Cc1cc2cccc(C(=O)O)c2[nH]1", "product": "O=CC1=Cc2cccc(C(=O)O)c2[N]1 + [H]", "bond_dissociation_enthalpy_ev": 4.477}
{"substituent": "nitro", "molecule": "O=Cc1cc2cccc([N+](=O)[O-])c2[nH]1", "product": "O=CC1=Cc2cccc([N+](=O)[O-])c2[N]1 + [H]", "bond_dissociation_enthalpy_ev": 4.536}

**Deprotonation enthalpy**

{"substituent": "nitro", "molecule": "CS(=O)(=O)c1cc([N+](=O)[O-])n[nH]1", "product": "CS(=O)(=O)c1cc([N+](=O)[O-])n[n-]1", "deprotonation_enthalpy_ev": 13.684}
{"substituent": "carboxy", "molecule": "CS(=O)(=O)c1cc(C(=O)O)n[nH]1", "product": "CS(=O)(=O)c1cc(C(=O)O)n[n-]1", "deprotonation_enthalpy_ev": 13.740}
{"substituent": "cyano", "molecule": "CS(=O)(=O)c1cc(C#N)n[nH]1", "product": "CS(=O)(=O)c1cc(C#N)n[n-]1", "deprotonation_enthalpy_ev": 13.761}
{"substituent": "trifluoromethyl", "molecule": "CS(=O)(=O)c1cc(C(F)(F)F)n[nH]1", "product": "CS(=O)(=O)c1cc(C(F)(F)F)n[n-]1", "deprotonation_enthalpy_ev": 13.953}
{"substituent": "formyl", "molecule": "CS(=O)(=O)c1cc(C=O)n[nH]1", "product": "CS(=O)(=O)c1cc(C=O)n[n-]1", "deprotonation_enthalpy_ev": 13.969}
{"substituent": "carbamoyl", "molecule": "CS(=O)(=O)c1cc(C(N)=O)n[nH]1", "product": "CS(=O)(=O)c1cc(C(N)=O)n[n-]1", "deprotonation_enthalpy_ev": 14.062}
{"substituent": "acetyl", "molecule": "CC(=O)c1cc(S(C)(=O)=O)[nH]n1", "product": "CC(=O)c1cc(S(C)(=O)=O)[n-]n1", "deprotonation_enthalpy_ev": 14.063}
{"substituent": "bromo", "molecule": "CS(=O)(=O)c1cc(Br)n[nH]1", "product": "CS(=O)(=O)c1cc(Br)n[n-]1", "deprotonation_enthalpy_ev": 14.110}
{"substituent": "methoxycarbonyl", "molecule": "COC(=O)c1cc(S(C)(=O)=O)[nH]n1", "product": "COC(=O)c1cc(S(C)(=O)=O)[n-]n1", "deprotonation_enthalpy_ev": 14.116}
{"substituent": "chloro", "molecule": "CS(=O)(=O)c1cc(Cl)n[nH]1", "product": "CS(=O)(=O)c1cc(Cl)n[n-]1", "deprotonation_enthalpy_ev": 14.142}
{"substituent": "acetoxy", "molecule": "CC(=O)Oc1cc(S(C)(=O)=O)[nH]n1", "product": "CC(=O)Oc1cc(S(C)(=O)=O)[n-]n1", "deprotonation_enthalpy_ev": 14.169}
{"substituent": "ethynyl", "molecule": "C#Cc1cc(S(C)(=O)=O)[nH]n1", "product": "C#Cc1cc(S(C)(=O)=O)[n-]n1", "deprotonation_enthalpy_ev": 14.188}
{"substituent": "hydroxymethyl", "molecule": "CS(=O)(=O)c1cc(CO)n[nH]1", "product": "CS(=O)(=O)c1cc(CO)n[n-]1", "deprotonation_enthalpy_ev": 14.233}
{"substituent": "fluoro", "molecule": "CS(=O)(=O)c1cc(F)n[nH]1", "product": "CS(=O)(=O)c1cc(F)n[n-]1", "deprotonation_enthalpy_ev": 14.239}
{"substituent": "mercapto", "molecule": "CS(=O)(=O)c1cc(S)n[nH]1", "product": "CS(=O)(=O)c1cc(S)n[n-]1", "deprotonation_enthalpy_ev": 14.243}
{"substituent": "acetamido", "molecule": "CC(=O)Nc1cc(S(C)(=O)=O)[nH]n1", "product": "CC(=O)Nc1cc(S(C)(=O)=O)[n-]n1", "deprotonation_enthalpy_ev": 14.262}
{"substituent": "phenyl", "molecule": "CS(=O)(=O)c1cc(-c2ccccc2)n[nH]1", "product": "CS(=O)(=O)c1cc(-c2ccccc2)n[n-]1", "deprotonation_enthalpy_ev": 14.281}
{"substituent": "methylthio", "molecule": "CSc1cc(S(C)(=O)=O)[nH]n1", "product": "CSc1cc(S(C)(=O)=O)[n-]n1", "deprotonation_enthalpy_ev": 14.310}
{"substituent": "vinyl", "molecule": "C=Cc1cc(S(C)(=O)=O)[nH]n1", "product": "C=Cc1cc(S(C)(=O)=O)[n-]n1", "deprotonation_enthalpy_ev": 14.361}
{"substituent": "aminomethyl", "molecule": "CS(=O)(=O)c1cc(CN)n[nH]1", "product": "CS(=O)(=O)c1cc(CN)n[n-]1", "deprotonation_enthalpy_ev": 14.397}
{"substituent": "benzyl", "molecule": "CS(=O)(=O)c1cc(Cc2ccccc2)n[nH]1", "product": "CS(=O)(=O)c1cc(Cc2ccccc2)n[n-]1", "deprotonation_enthalpy_ev": 14.412}
{"substituent": "hydroxy", "molecule": "CS(=O)(=O)c1cc(O)n[nH]1", "product": "CS(=O)(=O)c1cc(O)n[n-]1", "deprotonation_enthalpy_ev": 14.432}
{"substituent": "tert-butyl", "molecule": "CC(C)(C)c1cc(S(C)(=O)=O)[nH]n1", "product": "CC(C)(C)c1cc(S(C)(=O)=O)[n-]n1", "deprotonation_enthalpy_ev": 14.474}
{"substituent": "H", "molecule": "CS(=O)(=O)c1ccn[nH]1", "product": "CS(=O)(=O)c1ccn[n-]1", "deprotonation_enthalpy_ev": 14.482}
{"substituent": "cyclopropyl", "molecule": "CS(=O)(=O)c1cc(C2CC2)n[nH]1", "product": "CS(=O)(=O)c1cc(C2CC2)n[n-]1", "deprotonation_enthalpy_ev": 14.497}
{"substituent": "methoxy", "molecule": "COc1cc(S(C)(=O)=O)[nH]n1", "product": "COc1cc(S(C)(=O)=O)[n-]n1", "deprotonation_enthalpy_ev": 14.502}
{"substituent": "isopropyl", "molecule": "CC(C)c1cc(S(C)(=O)=O)[nH]n1", "product": "CC(C)c1cc(S(C)(=O)=O)[n-]n1", "deprotonation_enthalpy_ev": 14.508}
{"substituent": "ethyl", "molecule": "CCc1cc(S(C)(=O)=O)[nH]n1", "product": "CCc1cc(S(C)(=O)=O)[n-]n1", "deprotonation_enthalpy_ev": 14.526}
{"substituent": "dimethylamino", "molecule": "CN(C)c1cc(S(C)(=O)=O)[nH]n1", "product": "CN(C)c1cc(S(C)(=O)=O)[n-]n1", "deprotonation_enthalpy_ev": 14.566}
{"substituent": "amino", "molecule": "CS(=O)(=O)c1cc(N)n[nH]1", "product": "CS(=O)(=O)c1cc(N)n[n-]1", "deprotonation_enthalpy_ev": 14.577}